**Calculated bond dissociation enthalpy by substituent (isolated molecules, 298.15 K, ±1.9 kJ/mol)**

substituent,molecule,product,bond dissociation enthalpy (kJ/mol)
vinyl,C=CCOCF,[CH2]C=C + [O]CF,287
ethynyl,C#CCOCF,C#C[CH2] + [O]CF,294
phenyl,FCOCc1ccccc1,[O]CF + [CH2]c1ccccc1,299
cyano,N#CCOCF,[CH2]C#N + [O]CF,303
formyl,O=CCOCF,[CH2]C=O + [O]CF,312
acetyl,CC(=O)COCF,[CH2]C(C)=O + [O]CF,319
methylthio,CSCOCF,[CH2]SC + [O]CF,324
carboxy,O=C(O)COCF,[CH2]C(=O)O + [O]CF,324
methoxycarbonyl,COC(=O)COCF,[CH2]C(=O)OC + [O]CF,325
mercapto,FCOCS,[O]CF + [CH2]S,327
dimethylamino,CN(C)COCF,[CH2]N(C)C + [O]CF,333
acetamido,CC(=O)NCOCF,[CH2]NC(C)=O + [O]CF,337
carbamoyl,NC(=O)COCF,[CH2]C(N)=O + [O]CF,337
cyclopropyl,FCOCC1CC1,[O]CF + [CH2]C1CC1,342
H,COCF,[CH3] + [O]CF,344
amino,NCOCF,[CH2]N + [O]CF,346
trifluoromethyl,FCOCC(F)(F)F,[O]CF + [CH2]C(F)(F)F,347
nitro,O=[N+]([O-])COCF,[CH2][N+](=O)[O-] + [O]CF,348
chloro,FCOCCl,[O]CF + [CH2]Cl,348
bromo,FCOCBr,[O]CF + [CH2]Br,351
methylsulfonyl,CS(=O)(=O)COCF,[CH2]S(C)(=O)=O + [O]CF,352
methyl,CCOCF,[CH2]C + [O]CF,353
ethyl,CCCOCF,[CH2]CC + [O]CF,354
isopropyl,CC(C)COCF,[CH2]C(C)C + [O]CF,355
benzyl,FCOCCc1ccccc1,[O]CF + [CH2]Cc1ccccc1,356
tert-butyl,CC(C)(C)COCF,[CH2]C(C)(C)C + [O]CF,358
aminomethyl,NCCOCF,[CH2]CN + [O]CF,358
hydroxymethyl,OCCOCF,[CH2]CO + [O]CF,359
methoxy,COCOCF,[CH2]OC + [O]CF,362
acetoxy,CC(=O)OCOCF,[CH2]OC(C)=O + [O]CF,363
hydroxy,OCOCF,[CH2]O + [O]CF,365
fluoro,FCOCF,[CH2]F + [O]CF,381

substituent,molecule,product,bond dissociation enthalpy (kJ/mol)
dimethylamino,CSc1cccc(N(C)C)c1,CSc1[c]c(N(C)C)ccc1 + [H],459
tert-butyl,CSc1cccc(C(C)(C)C)c1,CSc1[c]c(C(C)(C)C)ccc1 + [H],459
cyclopropyl,CSc1cccc(C2CC2)c1,CSc1[c]c(C2CC2)ccc1 + [H],463
methyl,CSc1cccc(C)c1,CSc1[c]c(C)ccc1 + [H],465
carbamoyl,CSc1cccc(C(N)=O)c1,CSc1[c]c(C(N)=O)ccc1 + [H],465
H,CSc1ccccc1,CSc1[c]cccc1 + [H],465
isopropyl,CSc1cccc(C(C)C)c1,CSc1[c]c(C(C)C)ccc1 + [H],466
methylthio,CSc1cccc(SC)c1,CSc1[c]c(SC)ccc1 + [H],467
acetyl,CSc1cccc(C(C)=O)c1,CSc1[c]c(C(C)=O)ccc1 + [H],468
amino,CSc1cccc(N)c1,CSc1[c]c(N)ccc1 + [H],468
aminomethyl,CSc1cccc(CN)c1,CSc1[c]c(CN)ccc1 + [H],468
phenyl,CSc1cccc(-c2ccccc2)c1,CSc1[c]c(-c2ccccc2)ccc1 + [H],468
acetoxy,CSc1cccc(OC(C)=O)c1,CSc1[c]c(OC(C)=O)ccc1 + [H],468
ethyl,CCc1cccc(SC)c1,CCc1[c]c(SC)ccc1 + [H],469
acetamido,CSc1cccc(NC(C)=O)c1,CSc1[c]c(NC(C)=O)ccc1 + [H],469
mercapto,CSc1cccc(S)c1,CSc1[c]c(S)ccc1 + [H],470
methoxy,COc1cccc(SC)c1,COc1[c]c(SC)ccc1 + [H],470
benzyl,CSc1cccc(Cc2ccccc2)c1,CSc1[c]c(Cc2ccccc2)ccc1 + [H],470
vinyl,C=Cc1cccc(SC)c1,C=Cc1[c]c(SC)ccc1 + [H],470
hydroxymethyl,CSc1cccc(CO)c1,CSc1[c]c(CO)ccc1 + [H],472
methoxycarbonyl,COC(=O)c1cccc(SC)c1,COC(=O)c1[c]c(SC)ccc1 + [H],474
ethynyl,C#Cc1cccc(SC)c1,C#Cc1[c]c(SC)ccc1 + [H],474
bromo,CSc1cccc(Br)c1,CSc1[c]c(Br)ccc1 + [H],475
carboxy,CSc1cccc(C(=O)O)c1,CSc1[c]c(C(=O)O)ccc1 + [H],475
trifluoromethyl,CSc1cccc(C(F)(F)F)c1,CSc1[c]c(C(F)(F)F)ccc1 + [H],475
chloro,CSc1cccc(Cl)c1,CSc1[c]c(Cl)ccc1 + [H],477
methylsulfonyl,CSc1cccc(S(C)(=O)=O)c1,CSc1[c]c(S(C)(=O)=O)ccc1 + [H],477
cyano,CSc1cccc(C#N)c1,CSc1[c]c(C#N)ccc1 + [H],477
hydroxy,CSc1cccc(O)c1,CSc1[c]c(O)ccc1 + [H],478
formyl,CSc1cccc(C=O)c1,CSc1[c]c(C=O)ccc1 + [H],479
fluoro,CSc1cccc(F)c1,CSc1[c]c(F)ccc1 + [H],480
nitro,CSc1cccc([N+](=O)[O-])c1,CSc1[c]c([N+](=O)[O-])ccc1 + [H],481